Conformers (computed, isolated molecules, atoms numbered as in the SMILES, hydrogens last, ±0.1 kcal/mol)

CC(=O)N/C=C/[C@@H]1CCCN[C@]1(B(O)O)[Si](C)(C)C

conformer	shape	energy above the lowest (kcal/mol)
1	C1-C2-N4-C5 -179°; C2-N4-C5-C6 176°; C5-C6-C7-C8 -108°; N11-C12-B13-O14 163°; C12-B13-O14-H34 -4°; C6 on C7 axial; B13 on C12 axial; Si16 on C12 equatorial	0.00
2	C1-C2-N4-C5 0°; C2-N4-C5-C6 177°; C5-C6-C7-C8 -108°; N11-C12-B13-O14 162°; C12-B13-O14-H34 -4°; C6 on C7 axial; B13 on C12 axial; Si16 on C12 equatorial	1.67
3	C1-C2-N4-C5 -180°; C2-N4-C5-C6 177°; C5-C6-C7-C8 -108°; N11-C12-B13-O14 162°; C12-B13-O14-H34 176°; C6 on C7 axial; B13 on C12 axial; Si16 on C12 equatorial	2.58
4	C1-C2-N4-C5 0°; C2-N4-C5-C6 176°; C5-C6-C7-C8 -108°; N11-C12-B13-O14 -22°; C12-B13-O14-H34 -176°; C6 on C7 axial; B13 on C12 axial; Si16 on C12 equatorial	3.77
5	C1-C2-N4-C5 178°; C2-N4-C5-C6 -179°; C5-C6-C7-C8 87°; N11-C12-B13-O14 163°; C12-B13-O14-H34 176°; C6 on C7 axial; B13 on C12 axial; Si16 on C12 equatorial	5.40

CC(=O)N/C=C\[C@@H]1CCCN[C@@]1(B(O)O)[Si](C)(C)C

conformer	shape	energy above the lowest (kcal/mol)
1	C1-C2-N4-C5 -169°; C2-N4-C5-C6 -169°; C5-C6-C7-C8 33°; N11-C12-B13-O14 -152°; C12-B13-O14-H34 -176°; C6 on C7 equatorial; B13 on C12 axial; Si16 on C12 equatorial; hydrogen bond N4-H···O14 2.03 Å; hydrogen bond O15-H···N11 2.16 Å	0.00
2	C1-C2-N4-C5 172°; C2-N4-C5-C6 173°; C5-C6-C7-C8 -130°; N11-C12-B13-O14 175°; C12-B13-O14-H34 177°; C6 on C7 axial; B13 on C12 equatorial; Si16 on C12 axial; hydrogen bond O15-H···N11 2.12 Å	0.63
3	C1-C2-N4-C5 174°; C2-N4-C5-C6 57°; C5-C6-C7-C8 -121°; N11-C12-B13-O14 8°; C12-B13-O14-H34 174°; C6 on C7 equatorial; B13 on C12 axial; Si16 on C12 equatorial	5.52
4	C1-C2-N4-C5 -171°; C2-N4-C5-C6 -172°; C5-C6-C7-C8 28°; N11-C12-B13-O14 -140°; C12-B13-O14-H34 -172°; C6 on C7 equatorial; B13 on C12 axial; Si16 on C12 equatorial; hydrogen bond N4-H···O14 2.16 Å	6.57
5	C1-C2-N4-C5 -8°; C2-N4-C5-C6 167°; C5-C6-C7-C8 -123°; N11-C12-B13-O14 30°; C12-B13-O14-H34 179°; C6 on C7 axial; B13 on C12 equatorial; Si16 on C12 axial; hydrogen bond N4-H···O15 2.26 Å	7.86

CP(C)/C=C/C=N\B(O)O

conformer	shape	energy above the lowest (kcal/mol)
1	C1-P2-C4-C5 -124°; C4-C5-C6-N7 180°; C6-N7-B8-O9 -110°; N7-B8-O9-H20 0°; N7-B8-O10-H21 172°	0.00
2	C1-P2-C4-C5 131°; C4-C5-C6-N7 178°; C6-N7-B8-O9 -107°; N7-B8-O9-H20 1°; N7-B8-O10-H21 173°	0.93
3	C1-P2-C4-C5 -21°; C4-C5-C6-N7 -179°; C6-N7-B8-O9 -89°; N7-B8-O9-H20 2°; N7-B8-O10-H21 -1°	0.96
4	C1-P2-C4-C5 124°; C4-C5-C6-N7 178°; C6-N7-B8-O9 92°; N7-B8-O9-H20 -2°; N7-B8-O10-H21 2°	2.00

CP(C)/C=C\C=N\B(O)O

conformer	shape	energy above the lowest (kcal/mol)
1	C1-P2-C4-C5 135°; C4-C5-C6-N7 180°; C6-N7-B8-O9 48°; N7-B8-O9-H20 177°; N7-B8-O10-H21 -1°	0.00
2	C1-P2-C4-C5 -174°; C4-C5-C6-N7 -19°; C6-N7-B8-O9 -125°; N7-B8-O9-H20 0°; N7-B8-O10-H21 176°	0.13
3	C1-P2-C4-C5 78°; C4-C5-C6-N7 -174°; C6-N7-B8-O9 139°; N7-B8-O9-H20 1°; N7-B8-O10-H21 -177°	0.32
4	C1-P2-C4-C5 76°; C4-C5-C6-N7 -173°; C6-N7-B8-O9 6°; N7-B8-O9-H20 180°; N7-B8-O10-H21 -1°	0.74
5	C1-P2-C4-C5 -176°; C4-C5-C6-N7 6°; C6-N7-B8-O9 -102°; N7-B8-O9-H20 -176°; N7-B8-O10-H21 173°	5.32